Bond strengths, calculated (gas phase, 298.15 K, some bonds left out, machine-learned potential, ±2 kJ/mol)

CC(=O)NC(O)Nc1ccc2n[nH]nc2c1:

bond,radicals formed,bond dissociation enthalpy (kJ/mol)
C-C,[CH3] + O=[C]NC(O)Nc1ccc2n[nH]nc2c1,378.1
C-N,C[C]=O + [NH]C(O)Nc1ccc2n[nH]nc2c1,409.1
C-N,CC([NH])=O + O[CH]Nc1ccc2n[nH]nc2c1,403.6
C-O,CC(=O)N[CH]Nc1ccc2n[nH]nc2c1 + [OH],402.1
C-N,CC(=O)N[CH]O + [NH]c1ccc2n[nH]nc2c1,302.3
C-N,CC(=O)NC([NH])O + [c]1ccc2n[nH]nc2c1,428.5
C-H,[CH2]C(=O)NC(O)Nc1ccc2n[nH]nc2c1 + [H],411.6
N-H,CC(=O)[N]C(O)Nc1ccc2n[nH]nc2c1 + [H],470.8
C-H,CC(=O)N[C](O)Nc1ccc2n[nH]nc2c1 + [H],382.2
O-H,CC(=O)NC([O])Nc1ccc2n[nH]nc2c1 + [H],466.1
N-H,CC(=O)NC(O)[N]c1ccc2n[nH]nc2c1 + [H],372.2
C-H,CC(=O)NC(O)Nc1[c]cc2n[nH]nc2c1 + [H],474.9
C-H,CC(=O)NC(O)Nc1c[c]c2n[nH]nc2c1 + [H],479.0
N-H,CC(=O)NC(O)Nc1ccc2c(c1)=N[N]N=2 + [H],408.7
C-H,CC(=O)NC(O)Nc1[c]c2n[nH]nc2cc1 + [H],482.1

CC(=O)NC(O)Oc1nc[nH]n1:

bond,radicals formed,bond dissociation enthalpy (kJ/mol)
C-C,[CH3] + O=[C]NC(O)Oc1nc[nH]n1,374.2
C-N,C[C]=O + [NH]C(O)Oc1nc[nH]n1,413.3
C-N,CC([NH])=O + O[CH]Oc1nc[nH]n1,414.4
C-O,CC(=O)N[CH]Oc1nc[nH]n1 + [OH],428.9
C-O,CC(=O)N[CH]O + [O]c1nc[nH]n1,298.7
C-O,CC(=O)NC([O])O + [c]1nc[nH]n1,480.4
C-H,[CH2]C(=O)NC(O)Oc1nc[nH]n1 + [H],413.1
N-H,CC(=O)[N]C(O)Oc1nc[nH]n1 + [H],469.1
O-H,CC(=O)NC([O])Oc1nc[nH]n1 + [H],466.7
C-H,CC(=O)NC(O)Oc1n[c][nH]n1 + [H],496.9
N-H,CC(=O)NC(O)OC1=N[N]C=N1 + [H],411.1

CC(=O)NC(Oc1cc(F)cs1)C(C)C:

bond,radicals formed,bond dissociation enthalpy (kJ/mol)
C-C,[CH3] + CC(C)C(N[C]=O)Oc1cc(F)cs1,374.7
C-N,C[C]=O + CC(C)C([NH])Oc1cc(F)cs1,408.0
C-N,CC([NH])=O + CC(C)[CH]Oc1cc(F)cs1,410.8
C-O,CC(=O)N[CH]C(C)C + [O]c1cc(F)cs1,216.7
C-O,CC(=O)NC([O])C(C)C + Fc1c[c]sc1,433.0
C-F,CC(=O)NC(Oc1c[c]cs1)C(C)C + [F],524.7
C-C,CC(=O)N[CH]Oc1cc(F)cs1 + C[CH]C,368.3
C-H,[CH2]C(=O)NC(Oc1cc(F)cs1)C(C)C + [H],411.9
N-H,CC(=O)[N]C(Oc1cc(F)cs1)C(C)C + [H],456.6
C-H,CC(=O)N[C](Oc1cc(F)cs1)C(C)C + [H],408.2
C-H,CC(=O)NC(Oc1[c]c(F)cs1)C(C)C + [H],499.1
C-H,CC(=O)NC(Oc1cc(F)[c]s1)C(C)C + [H],500.3
C-H,C[C](C)C(NC(C)=O)Oc1cc(F)cs1 + [H],412.8
C-H,[CH2]C(C)C(NC(C)=O)Oc1cc(F)cs1 + [H],427.4

CC(=O)NC(c1c(C#N)c(C)cn1C)C(O)S:

bond,radicals formed,bond dissociation enthalpy (kJ/mol)
C-C,[CH3] + Cc1cn(C)c(C(N[C]=O)C(O)S)c1C#N,378.8
C-N,C[C]=O + Cc1cn(C)c(C([NH])C(O)S)c1C#N,420.9
C-N,CC([NH])=O + Cc1cn(C)c([CH]C(O)S)c1C#N,358.9
C-C,CC(=O)N[CH]C(O)S + Cc1cn(C)[c]c1C#N,450.8
C-C,CC(=O)NC(c1[c]c(C)cn1C)C(O)S + [C]#N,604.6
C-C,CC(=O)NC(c1c(C#N)[c]cn1C)C(O)S + [CH3],468.5
C-N,CC(=O)NC(C1=C(C#N)C(C)=C[N]1)C(O)S + [CH3],330.6
C-C,CC(=O)N[CH]c1c(C#N)c(C)cn1C + O[CH]S,273.0
C-O,CC(=O)NC([CH]S)c1c(C#N)c(C)cn1C + [OH],382.3
C-S,CC(=O)NC([CH]O)c1c(C#N)c(C)cn1C + [SH],294.8
C-H,[CH2]C(=O)NC(c1c(C#N)c(C)cn1C)C(O)S + [H],411.6
N-H,CC(=O)[N]C(c1c(C#N)c(C)cn1C)C(O)S + [H],465.6
C-H,CC(=O)N[C](c1c(C#N)c(C)cn1C)C(O)S + [H],372.4
C-H,[CH2]c1cn(C)c(C(NC(C)=O)C(O)S)c1C#N + [H],381.7
C-H,CC(=O)NC(c1c(C#N)c(C)[c]n1C)C(O)S + [H],503.4
C-H,[CH2]n1cc(C)c(C#N)c1C(NC(C)=O)C(O)S + [H],402.6
C-H,CC(=O)NC([C](O)S)c1c(C#N)c(C)cn1C + [H],384.2
O-H,CC(=O)NC(c1c(C#N)c(C)cn1C)C([O])S + [H],435.1
S-H,CC(=O)NC(c1c(C#N)c(C)cn1C)C(O)[S] + [H],369.5

CC(=O)NC(c1onnc1Br)P(C)C:

bond,radicals formed,bond dissociation enthalpy (kJ/mol)
C-C,[CH3] + CP(C)C(N[C]=O)c1onnc1Br,373.8
C-N,C[C]=O + CP(C)C([NH])c1onnc1Br,392.9
C-N,CC([NH])=O + CP(C)[CH]c1onnc1Br,325.1
C-Br,CC(=O)NC(c1[c]nno1)P(C)C + [Br],364.5
C-P,CC(=O)N[CH]c1onnc1Br + C[P]C,219.2
C-H,[CH2]C(=O)NC(c1onnc1Br)P(C)C + [H],411.8
N-H,CC(=O)[N]C(c1onnc1Br)P(C)C + [H],436.7
C-H,CC(=O)N[C](c1onnc1Br)P(C)C + [H],355.8
C-H,[CH2]P(C)C(NC(C)=O)c1onnc1Br + [H],408.1

CC(=O)NC1(Br)CC1Br:

bond,radicals formed,bond dissociation enthalpy (kJ/mol)
C-C,[CH3] + O=[C]NC1(Br)CC1Br,374.7
C-N,C[C]=O + [NH]C1(Br)CC1Br,380.9
C-N,CC([NH])=O + Br[C]1CC1Br,422.8
C-Br,CC(=O)N[C]1CC1Br + [Br],289.7
C-Br,CC(=O)NC1(Br)[CH]C1 + [Br],318.3
C-H,[CH2]C(=O)NC1(Br)CC1Br + [H],411.1
C-H,CC(=O)NC1(Br)[CH]C1Br + [H],453.0
C-H,CC(=O)NC1(Br)C[C]1Br + [H],442.0